Effects of one substituent, computed (gas phase, 298.15 K, from a machine-learned potential, ±0.02 eV)

Bond dissociation enthalpy:

| substituent | molecule | product | bond dissociation enthalpy (eV) |
| --- | --- | --- | --- |
| methyl | C=CCCC(C)C=C | [CH2]CC=C + C=C[CH]C | 3.217 |
| acetamido | C=CCCC(C=C)NC(C)=O | [CH2]CC=C + C=C[CH]NC(C)=O | 3.044 |
| methylsulfonyl | C=CCCC(C=C)S(C)(=O)=O | [CH2]CC=C + C=C[CH]S(C)(=O)=O | 3.378 |
| amino | C=CCCC(N)C=C | [CH2]CC=C + C=C[CH]N | 2.963 |
| methoxycarbonyl | C=CCCC(C=C)C(=O)OC | [CH2]CC=C + C=C[CH]C(=O)OC | 3.077 |
| 4-methoxyphenyl | C=CCCC(C=C)c1ccc(OC)cc1 | [CH2]CC=C + C=C[CH]c1ccc(OC)cc1 | 2.929 |
| 2-oxopropyl | C=CCCC(C=C)CC(C)=O | [CH2]CC=C + C=C[CH]CC(C)=O | 3.254 |
| ethyl | C=CCCC(C=C)CC | [CH2]CC=C + C=C[CH]CC | 3.249 |
| H | C=CCCCC=C | [CH2]C=C + [CH2]CC=C | 3.257 |
| dimethylphosphino | C=CCCC(C=C)P(C)C | [CH2]CC=C + C=C[CH]P(C)C | 3.190 |
| trifluoromethoxy | C=CCCC(C=C)OC(F)(F)F | [CH2]CC=C + C=C[CH]OC(F)(F)F | 3.299 |
| fluoromethyl | C=CCCC(C=C)CF | [CH2]CC=C + C=C[CH]CF | 3.285 |

Deprotonation enthalpy:

| substituent | molecule | product | deprotonation enthalpy (eV) |
| --- | --- | --- | --- |
| nitro | CCC(Br)[N+](=O)[O-] | CC[C-](Br)[N+](=O)[O-] | 15.095 |
| formyl | CCC(Br)C=O | CC[C-](Br)C=O | 15.340 |
| acetyl | CCC(Br)C(C)=O | CC[C-](Br)C(C)=O | 15.515 |
| methylsulfonyl | CCC(Br)S(C)(=O)=O | CC[C-](Br)S(C)(=O)=O | 15.522 |
| carboxy | CCC(Br)C(=O)O | CC[C-](Br)C(=O)O | 15.588 |
| cyano | CCC(Br)C#N | CC[C-](Br)C#N | 15.627 |
| methoxycarbonyl | CCC(Br)C(=O)OC | CC[C-](Br)C(=O)OC | 15.717 |
| carbamoyl | CCC(Br)C(N)=O | CC[C-](Br)C(N)=O | 15.824 |

Proton affinity:

| substituent | molecule | product | proton affinity (eV) |
| --- | --- | --- | --- |
| acetyl | C=Cc1cccc(C(=O)OCC(C)=O)c1 | C=Cc1cccc(C(=O)[OH+]CC(C)=O)c1 | 8.349 |
| methyl | C=Cc1cccc(C(=O)OCC)c1 | C=Cc1cccc(C(=O)[OH+]CC)c1 | 8.001 |
| methoxy | C=Cc1cccc(C(=O)OCOC)c1 | C=Cc1cccc(C(=O)[OH+]COC)c1 | 8.035 |
| hydroxy | C=Cc1cccc(C(=O)OCO)c1 | C=Cc1cccc(C(=O)[OH+]CO)c1 | 7.916 |
| acetoxy | C=Cc1cccc(C(=O)OCOC(C)=O)c1 | C=Cc1cccc(C(=O)[OH+]COC(C)=O)c1 | 8.152 |
| methylsulfonyl | C=Cc1cccc(C(=O)OCS(C)(=O)=O)c1 | C=Cc1cccc(C(=O)[OH+]CS(C)(=O)=O)c1 | 7.929 |
| mercapto | C=Cc1cccc(C(=O)OCS)c1 | C=Cc1cccc(C(=O)[OH+]CS)c1 | 7.926 |
| ethyl | C=Cc1cccc(C(=O)OCCC)c1 | C=Cc1cccc(C(=O)[OH+]CCC)c1 | 8.053 |
| methoxycarbonyl | C=Cc1cccc(C(=O)OCC(=O)OC)c1 | C=Cc1cccc(C(=O)[OH+]CC(=O)OC)c1 | 8.289 |
| vinyl | C=CCOC(=O)c1cccc(C=C)c1 | C=CC[OH+]C(=O)c1cccc(C=C)c1 | 8.052 |
| tert-butyl | C=Cc1cccc(C(=O)OCC(C)(C)C)c1 | C=Cc1cccc(C(=O)[OH+]CC(C)(C)C)c1 | 8.118 |
| isopropyl | C=Cc1cccc(C(=O)OCC(C)C)c1 | C=Cc1cccc(C(=O)[OH+]CC(C)C)c1 | 8.088 |